Calculated geometry (gas phase, Å, at the energy minimum):

**CSC/C(O)=C\c1cccs1, C8H10OS2**

21
CSC/C(O)=C\c1cccs1 C8H10OS2
C 1.9388 -1.8724 -1.3974
S 0.2936 -2.5067 -1.7710
C -0.6869 -1.3096 -0.8272
C -0.3860 -1.3794 0.6395
O -0.3109 -2.6304 1.1680
C -0.1788 -0.3260 1.4442
C -0.3148 1.0699 1.0449
C -1.2881 1.6835 0.2960
C -1.0722 3.0780 0.1276
C 0.0576 3.5108 0.7598
S 0.8650 2.2254 1.5507
H 2.6501 -2.5191 -1.9045
H 2.0445 -0.8564 -1.7704
H 2.1280 -1.8957 -0.3266
H -1.7258 -1.5811 -1.0236
H -0.5128 -0.3060 -1.2066
H -0.1759 -3.2436 0.4304
H 0.1033 -0.5379 2.4679
H -2.1483 1.1550 -0.0862
H -1.7324 3.7302 -0.4226
H 0.4520 4.5114 0.8072

Rotational constants (GHz): 1.609, 0.427, 0.413

**N#Cc1nnc(Cl)nc1F, C4ClFN4**

10
N#Cc1nnc(Cl)nc1F C4ClFN4
N -0.7951 -2.6324 -2.0470
C -0.4293 -1.7715 -1.3668
C -0.0200 -0.6926 -0.5186
N 1.2774 -0.5422 -0.2699
N 1.6766 0.4513 0.5124
C 0.7400 1.2524 1.0109
Cl 1.2954 2.5150 2.0082
N -0.5788 1.1755 0.8176
C -0.9441 0.1964 0.0482
F -2.2221 0.0481 -0.1949

Rotational constants (GHz): 3.078, 0.711, 0.578